**Computed heats of reaction (isolated molecules, 298.15 K, ±3 kJ/mol)**

{"reaction": "CC(C)(C)c1cc(CN)ccn1 + ClCl ⇌ CC(C)(CCl)c1cc(CN)ccn1 + Cl", "heat_of_reaction_kj_per_mol": -124.1, "gibbs_energy_of_reaction_kj_per_mol": -120.9, "log10_k": 21.2}